Conformers (calculated, gas phase, atoms numbered as in the SMILES, hydrogens last, from a machine-learned potential, ±0.004 eV)

COC(=O)[C@@H]1CC[C@@]2(CSC)CNN[C@@H]2C1:

conformer,shape,energy above the lowest (eV)
1,C1-O2-C3-O4 1°; O2-C3-C5-C6 69°; C7-C8-C9-S10 65°; C8-C9-S10-C11 108°; C3 on C5 equatorial; C9 on C8 axial; C12 on C8 equatorial; N14 on C15 equatorial,0.000
2,C1-O2-C3-O4 1°; O2-C3-C5-C6 -156°; C7-C8-C9-S10 175°; C8-C9-S10-C11 177°; C3 on C5 equatorial; C9 on C8 axial; C12 on C8 equatorial; N14 on C15 equatorial,0.039
3,C1-O2-C3-O4 -1°; O2-C3-C5-C6 -91°; C7-C8-C9-S10 173°; C8-C9-S10-C11 177°; C3 on C5 equatorial; C9 on C8 axial; C12 on C8 equatorial; N14 on C15 equatorial,0.043
4,C1-O2-C3-O4 0°; O2-C3-C5-C6 63°; C7-C8-C9-S10 174°; C8-C9-S10-C11 178°; C3 on C5 equatorial; C9 on C8 axial; C12 on C8 equatorial; N14 on C15 equatorial,0.073
5,C1-O2-C3-O4 1°; O2-C3-C5-C6 95°; C7-C8-C9-S10 -66°; C8-C9-S10-C11 179°; C3 on C5 equatorial; C9 on C8 axial; C12 on C8 equatorial; N14 on C15 equatorial,0.155

COC(=O)[C@@H]1CC[C@@]2(CSC)CNN[C@H]2C1:

conformer,shape,energy above the lowest (eV)
1,C1-O2-C3-O4 -1°; O2-C3-C5-C6 -75°; C7-C8-C9-S10 61°; C8-C9-S10-C11 174°; C3 on C5 equatorial; C9 on C8 axial; C12 on C8 equatorial; N14 on C15 axial,0.000
2,C1-O2-C3-O4 1°; O2-C3-C5-C6 -163°; C7-C8-C9-S10 62°; C8-C9-S10-C11 180°; C3 on C5 equatorial; C9 on C8 axial; C12 on C8 equatorial; N14 on C15 axial,0.007
3,C1-O2-C3-O4 -1°; O2-C3-C5-C6 -78°; C7-C8-C9-S10 60°; C8-C9-S10-C11 87°; C3 on C5 equatorial; C9 on C8 axial; C12 on C8 equatorial; N14 on C15 axial,0.011
4,C1-O2-C3-O4 2°; O2-C3-C5-C6 -151°; C7-C8-C9-S10 57°; C8-C9-S10-C11 80°; C3 on C5 equatorial; C9 on C8 axial; C12 on C8 equatorial; N14 on C15 axial,0.053